Computed reaction enthalpies from bond strengths (isolated molecules, 298.15 K, bond dissociation enthalpies in kJ/mol, ±3 kJ/mol):

c1ccc(Cc2cscn2)cc1 + CCl → Cc1cscn1 + ClCc1ccccc1: ΔH -5 kJ/mol
  broken: C-C in c1ccc(Cc2cscn2)cc1 393, C-Cl in CCl 350
  formed: C-C in Cc1cscn1 448, C-Cl in ClCc1ccccc1 300

c1ccc(Cc2nc(-c3ccccc3)cs2)cc1 + OO → OCc1nc(-c2ccccc2)cs1 + Oc1ccccc1: ΔH -217 kJ/mol
  broken: C-C in c1ccc(Cc2nc(-c3ccccc3)cs2)cc1 376, O-O in OO 210
  formed: C-O in OCc1nc(-c2ccccc2)cs1 337, C-O in Oc1ccccc1 466